# Computed bond dissociation enthalpies (isolated molecules, 298.15 K, ±2 kJ/mol)

## CC(C)CS(=O)(=O)NCN

bond	radicals formed	bond dissociation enthalpy (kJ/mol)
C-C	[CH3] (methyl radical) + C[CH]CS(=O)(=O)NCN	363
C-C	C[CH]C (isopropyl radical) + [CH2]S(=O)(=O)NCN	385
C-S	[CH2]C(C)C + NCN[S](=O)=O	313
N-S	CC(C)C[S](=O)=O + [NH]CN	312
C-N	CC(C)CS([NH])(=O)=O + [CH2]N	358
C-N	[CH2]NS(=O)(=O)CC(C)C + [NH2] (amino radical)	357
C-H	[CH2]C(C)CS(=O)(=O)NCN + [H] (hydrogen atom)	427
C-H	C[C](C)CS(=O)(=O)NCN + [H] (hydrogen atom)	397
C-H	CC(C)[CH]S(=O)(=O)NCN + [H] (hydrogen atom)	419
N-H	CC(C)CS(=O)(=O)[N]CN + [H] (hydrogen atom)	434
C-H	CC(C)CS(=O)(=O)N[CH]N + [H] (hydrogen atom)	396
N-H	CC(C)CS(=O)(=O)NC[NH] + [H] (hydrogen atom)	434

## C=COCC=Cc1ccc(N)cc1

bond	radicals formed	bond dissociation enthalpy (kJ/mol)
C-O	[CH]=C (vinyl radical) + Nc1ccc(C=CC[O])cc1	422
C-O	C=C[O] + [CH2]C=Cc1ccc(N)cc1	192
C-C	[CH2]OC=C + [CH]=Cc1ccc(N)cc1	415
C-C	[CH]=CCOC=C + Nc1cc[c]cc1	495
C-N	C=COCC=Cc1cc[c]cc1 + [NH2] (amino radical)	438
C-H	[CH]=COCC=Cc1ccc(N)cc1 + [H] (hydrogen atom)	472
C-H	C=[C]OCC=Cc1ccc(N)cc1 + [H] (hydrogen atom)	459
C-H	C=CO[CH]C=Cc1ccc(N)cc1 + [H] (hydrogen atom)	328
C-H	C=COC[C]=Cc1ccc(N)cc1 + [H] (hydrogen atom)	460
C-H	C=COCC=[C]c1ccc(N)cc1 + [H] (hydrogen atom)	434
C-H	C=COCC=Cc1[c]cc(N)cc1 + [H] (hydrogen atom)	469
C-H	C=COCC=Cc1c[c]c(N)cc1 + [H] (hydrogen atom)	473
N-H	C=COCC=Cc1ccc([NH])cc1 + [H] (hydrogen atom)	372